## Conformers (computed, isolated molecules, atoms numbered as in the SMILES, hydrogens last, ±0.1 kcal/mol)

### C/C(=C\c1ccc(C(F)(F)F)cc1)[Si](C)(C)C

| conformer | shape | energy above the lowest (kcal/mol) |
| --- | --- | --- |
| 1 | C2-C3-C4-C5 -38°; C6-C7-C8-F9 -84°; C1-C2-Si14-C15 -63° | 0.00 |
| 2 | C2-C3-C4-C5 -39°; C6-C7-C8-F9 -161°; C1-C2-Si14-C15 174° | 0.00 |
| 3 | C2-C3-C4-C5 -143°; C6-C7-C8-F9 -177°; C1-C2-Si14-C15 -55° | 0.01 |

### C/C(=C\c1ccc(C)cc1)CC#N

| conformer | shape | energy above the lowest (kcal/mol) |
| --- | --- | --- |
| 1 | C2-C3-C4-C5 -45°; C1-C2-C11-C12 179° | 0.00 |
| 2 | C2-C3-C4-C5 140°; C1-C2-C11-C12 59° | 0.13 |

### C/C(=C/c1ccc(C)cc1)P(C)C

| conformer | shape | energy above the lowest (kcal/mol) |
| --- | --- | --- |
| 1 | C2-C3-C4-C5 -139°; C1-C2-P11-C12 -132° | 0.00 |
| 2 | C2-C3-C4-C5 43°; C1-C2-P11-C12 -130° | 0.00 |
| 3 | C2-C3-C4-C5 -143°; C1-C2-P11-C12 -29° | 0.28 |
| 4 | C2-C3-C4-C5 108°; C1-C2-P11-C12 165° | 3.37 |
| 5 | C2-C3-C4-C5 92°; C1-C2-P11-C12 177° | 3.40 |